Bond lengths and angles (calculated, isolated molecules, atoms numbered as in the SMILES, hydrogens last)

**C=C[C@@H]1C[C@H]([N+](=O)[O-])[C@@H](F)N[C@@H](SC)[C@@H]1C(=O)Oc1ncccn1**

bond: length (Å)
C1=C2: 1.330
C2-C3: 1.506
C3-C4: 1.530
C4-C5: 1.525
C5-N6: 1.509
N6=O7: 1.221
N6-O8: 1.219
C5-C9: 1.517
C9-F10: 1.419
C9-N11: 1.401
N11-C12: 1.446
C12-S13: 1.822
S13-C14: 1.799
C12-C15: 1.542
C15-C16: 1.514
C16=O17: 1.194
C16-O18: 1.371
O18-C19: 1.377
C19:N20: 1.320
N20:C21: 1.335
C21:C22: 1.386
C22:C23: 1.386
C23:N24: 1.335
C15-C3: 1.537
N24:C19: 1.322

angle: value (degrees)
C1-C2-C3: 126.7
C2-C3-C4: 113.3
C2-C3-C15: 109.2
C4-C3-C15: 115.3
C3-C4-C5: 112.4
C4-C5-N6: 107.2
C4-C5-C9: 116.0
N6-C5-C9: 108.0
C5-N6-O7: 118.1
C5-N6-O8: 116.5
O7-N6-O8: 125.3
C5-C9-F10: 105.5
C5-C9-N11: 114.4
F10-C9-N11: 112.4

**C=C[C@@H]1C[C@H]([N+](=O)[O-])[C@H](F)N[C@@H](SC)[C@@H]1C(=O)Oc1ncccn1**

bond: length (Å)
C1=C2: 1.331
C2-C3: 1.506
C3-C4: 1.535
C4-C5: 1.519
C5-N6: 1.511
N6=O7: 1.223
N6-O8: 1.216
C5-C9: 1.525
C9-F10: 1.408
C9-N11: 1.412
N11-C12: 1.467
C12-S13: 1.806
S13-C14: 1.804
C12-C15: 1.528
C15-C16: 1.512
C16=O17: 1.195
C16-O18: 1.371
O18-C19: 1.377
C19:N20: 1.320
N20:C21: 1.336
C21:C22: 1.386
C22:C23: 1.387
C23:N24: 1.335
C15-C3: 1.556
N24:C19: 1.322

angle: value (degrees)
C1-C2-C3: 126.1
C2-C3-C4: 113.8
C2-C3-C15: 108.8
C4-C3-C15: 114.0
C3-C4-C5: 111.0
C4-C5-N6: 111.5
C4-C5-C9: 117.6
N6-C5-C9: 106.2
C5-N6-O7: 115.6
C5-N6-O8: 118.9
O7-N6-O8: 125.5
C5-C9-F10: 107.3
C5-C9-N11: 111.9
F10-C9-N11: 112.2

**C=C[C@@H]1C[C@@H]([Si](C)(C)CN(C)C)N[C@@H](O)S1**

bond: length (Å)
C1=C2: 1.332
C2-C3: 1.496
C3-C4: 1.522
C4-C5: 1.553
C5-Si6: 1.887
Si6-C7: 1.867
Si6-C8: 1.870
Si6-C9: 1.894
C9-N10: 1.466
N10-C11: 1.454
N10-C12: 1.455
C5-N13: 1.465
N13-C14: 1.427
C14-O15: 1.405
C14-S16: 1.861
S16-C3: 1.821

angle: value (degrees)
C1-C2-C3: 125.8
C2-C3-C4: 115.8
C2-C3-S16: 108.8
C4-C3-S16: 108.9
C3-C4-C5: 112.0
C4-C5-Si6: 112.7
C4-C5-N13: 113.6
Si6-C5-N13: 107.5
C5-Si6-C7: 109.9
C5-Si6-C8: 110.1
C5-Si6-C9: 106.8
C7-Si6-C8: 109.5
C7-Si6-C9: 114.3
C8-Si6-C9: 106.2

**C=C[C@@H]1C[C@@H]([Si](C)(C)CN(C)C)N[C@H](O)S1**

bond: length (Å)
C1=C2: 1.333
C2-C3: 1.497
C3-C4: 1.520
C4-C5: 1.551
C5-Si6: 1.886
Si6-C7: 1.870
Si6-C8: 1.866
Si6-C9: 1.895
C9-N10: 1.467
N10-C11: 1.455
N10-C12: 1.455
C5-N13: 1.463
N13-C14: 1.425
C14-O15: 1.403
C14-S16: 1.855
S16-C3: 1.822

angle: value (degrees)
C1-C2-C3: 125.7
C2-C3-C4: 115.7
C2-C3-S16: 108.4
C4-C3-S16: 110.2
C3-C4-C5: 111.8
C4-C5-Si6: 113.3
C4-C5-N13: 114.0
Si6-C5-N13: 107.3
C5-Si6-C7: 110.2
C5-Si6-C8: 109.6
C5-Si6-C9: 106.8
C7-Si6-C8: 109.6
C7-Si6-C9: 106.0
C8-Si6-C9: 114.6

**C=C[C@@H]1C[C@@H]1C(=O)n1nnc(NN)c1S**

bond: length (Å)
C1=C2: 1.333
C2-C3: 1.474
C3-C4: 1.492
C4-C5: 1.503
C5-C6: 1.471
C6=O7: 1.208
C6-N8: 1.418
N8:N9: 1.357
N9:N10: 1.296
N10:C11: 1.363
C11-N12: 1.384
N12-N13: 1.418
C11:C14: 1.375
C14-S15: 1.738
C5-C3: 1.539
C14:N8: 1.376

angle: value (degrees)
C1-C2-C3: 122.8
C2-C3-C4: 121.0
C2-C3-C5: 121.4
C4-C3-C5: 59.5
C3-C4-C5: 61.8
C4-C5-C6: 117.3
C4-C5-C3: 58.7
C6-C5-C3: 117.7
C5-C6-O7: 125.5
C5-C6-N8: 115.1
O7-C6-N8: 119.4
C6-N8-N9: 120.3
C6-N8-C14: 128.7
N9-N8-C14: 110.4

**C=C[C@@H]1C[C@H]1COc1ncccc1/C=N\O**

bond: length (Å)
C1=C2: 1.333
C2-C3: 1.480
C3-C4: 1.500
C4-C5: 1.504
C5-C6: 1.491
C6-O7: 1.435
O7-C8: 1.345
C8:N9: 1.318
N9:C10: 1.342
C10:C11: 1.379
C11:C12: 1.394
C12:C13: 1.391
C13-C14: 1.464
C14=N15: 1.282
N15-O16: 1.400
C5-C3: 1.509
C13:C8: 1.419

angle: value (degrees)
C1-C2-C3: 125.6
C2-C3-C4: 121.9
C2-C3-C5: 119.5
C4-C3-C5: 59.9
C3-C4-C5: 60.3
C4-C5-C6: 118.7
C4-C5-C3: 59.7
C6-C5-C3: 119.0
C5-C6-O7: 107.0
C6-O7-C8: 117.0
O7-C8-N9: 118.8
O7-C8-C13: 116.6
N9-C8-C13: 124.7
C8-N9-C10: 117.5